A molecule relaxed and distorted, calculated positions (nm). Atoms in the order of the SMILES, hydrogens last

O=C(O)[C@@H](N[C@@H]1CO1)B(O)O

40.2 kJ/mol higher:
{"atoms": ["O", "C", "O", "C", "N", "C", "C", "O", "B", "O", "O", "H", "H", "H", "H", "H", "H", "H", "H"],
 "positions": [[0.0521, 0.2562, 0.0697], [-0.0166, 0.1584, 0.0519], [-0.1396, 0.1457, 0.1035], [0.0275, 0.0448, -0.036], [-0.0506, -0.0777, -0.0243], [-0.0458, -0.1395, 0.1049], [0.0641, -0.2279, 0.1453], [-0.064, -0.2788, 0.103], [0.0272, 0.1109, -0.1894], [-0.0552, 0.0409, -0.2796], [0.0928, 0.211, -0.2224], [-0.1568, 0.2274, 0.1521], [0.1335, 0.0308, -0.0105], [-0.0149, -0.1459, -0.0903], [-0.1019, -0.086, 0.1803], [0.0866, -0.2434, 0.25], [0.1449, -0.2461, 0.0753], [-0.1124, -0.0253, -0.2399], [0.1352, 0.253, -0.147]]}

Relaxed:
{"atoms": ["O", "C", "O", "C", "N", "C", "C", "O", "B", "O", "O", "H", "H", "H", "H", "H", "H", "H", "H"],
 "positions": [[0.0521, 0.2562, 0.0697], [-0.0166, 0.1584, 0.0519], [-0.1396, 0.1457, 0.1035], [0.0275, 0.0448, -0.036], [-0.0506, -0.0777, -0.0243], [-0.0458, -0.1395, 0.1049], [0.0641, -0.2279, 0.1453], [-0.064, -0.2788, 0.103], [0.0215, 0.1021, -0.1866], [-0.0552, 0.0409, -0.2796], [0.0928, 0.211, -0.2224], [-0.1568, 0.2274, 0.1521], [0.1335, 0.0308, -0.0105], [-0.0149, -0.1459, -0.0903], [-0.1019, -0.086, 0.1803], [0.0866, -0.2434, 0.25], [0.1449, -0.2461, 0.0753], [-0.1124, -0.0253, -0.2399], [0.1352, 0.253, -0.147]]}